# Computed geometry and vibrations (gas phase, Å, at the energy minimum)

## C[P@@](CS(N)(=O)=O)[C@H]1CNc2nsc(CCO)c21, C9H16N3O3PS2

Harmonic vibrations (cm^-1): 36, 68, 84, 92, 116, 132, 139, 146, 172, 177, 196, 221, 235, 240, 252, 280, 307, 324, 333, 354, 362, 377, 438, 472, 495, 513, 542, 566, 569, 576, 659, 675, 682, 692, 727, 734, 762, 773, 783, 796, 816, 817, 881, 910, 912, 927, 931, 1029, 1041, 1062, 1073, 1082, 1108, 1114, 1155, 1170, 1180, 1194, 1218, 1222, 1244, 1258, 1315, 1328, 1334, 1339, 1384, 1396, 1403, 1414, 1443, 1448, 1466, 1476, 1488, 1517, 1531, 1568, 1602, 1652, 3008, 3035, 3039, 3060, 3070, 3088, 3092, 3098, 3119, 3126, 3132, 3140, 3432, 3613, 3628, 3762
Zero-point energy: 167.2 kcal/mol
Entropy at 298.15 K (vibrations below 60 cm^-1 counted as 60): 575.3 J/(mol K)
Rotational constants (GHz): 0.456, 0.286, 0.193

34
C[P@@](CS(N)(=O)=O)[C@H]1CNc2nsc(CCO)c21
C -3.1206 -0.6822 0.3089
P -1.7814 0.3329 1.0485
C -0.5257 -0.9303 1.5519
S -0.3261 -2.4054 0.5972
N 0.9712 -3.1223 1.2829
O -1.4509 -3.2531 0.8329
O 0.0128 -2.0101 -0.7441
C -1.1094 1.0917 -0.5269
C -1.9538 2.3854 -0.7179
N -1.2355 3.3878 0.0856
C 0.1052 3.0590 -0.0039
N 1.1681 3.8006 0.1538
S 2.4783 2.8384 -0.2233
C 1.5735 1.4172 -0.6163
C 2.1999 0.1922 -1.2037
C 2.8305 -0.7404 -0.1737
O 2.9530 -2.0641 -0.6782
C 0.2570 1.6976 -0.3928
H -2.7819 -1.3069 -0.5158
H -3.8916 0.0008 -0.0481
H -3.5605 -1.3191 1.0740
H -0.7706 -1.2662 2.5595
H 0.4395 -0.4259 1.5931
H 1.8298 -3.0211 0.7464
H 0.7611 -4.0653 1.5730
H -1.2118 0.3978 -1.3598
H -1.9705 2.6562 -1.7785
H -2.9791 2.2800 -0.3635
H -1.4725 4.3546 -0.0653
H 2.9438 0.4703 -1.9502
H 1.4092 -0.3565 -1.7150
H 2.2341 -0.7361 0.7423
H 3.8332 -0.4139 0.0944
H 2.1415 -2.2436 -1.1674

## C[P@@](CS(N)(=O)=O)c1cc(NCN)ccc1OC(F)(F)F, C10H15F3N3O3PS

Harmonic vibrations (cm^-1): 19, 21, 42, 49, 60, 67, 84, 100, 135, 140, 154, 174, 204, 207, 223, 244, 258, 261, 302, 317, 326, 347, 364, 401, 402, 416, 431, 453, 463, 492, 503, 528, 540, 569, 599, 612, 623, 628, 675, 697, 712, 720, 733, 776, 785, 795, 824, 839, 876, 880, 902, 914, 926, 948, 949, 959, 1078, 1086, 1089, 1108, 1142, 1179, 1186, 1206, 1223, 1227, 1247, 1253, 1279, 1312, 1315, 1325, 1338, 1395, 1398, 1403, 1416, 1440, 1469, 1490, 1509, 1517, 1537, 1584, 1633, 1649, 1671, 3039, 3061, 3080, 3119, 3130, 3134, 3152, 3178, 3215, 3231, 3508, 3523, 3594, 3595, 3643
Zero-point energy: 168.1 kcal/mol
Entropy at 298.15 K (vibrations below 60 cm^-1 counted as 60): 645.9 J/(mol K)
Rotational constants (GHz): 0.298, 0.224, 0.162

36
C[P@@](CS(N)(=O)=O)c1cc(NCN)ccc1OC(F)(F)F
C 0.4168 -1.1201 -2.7773
P -1.1126 -0.5021 -1.9848
C -1.8059 -2.0613 -1.2568
S -0.9397 -2.9377 0.0233
N -1.1731 -1.9976 1.3473
O 0.4531 -2.9606 -0.3037
O -1.6544 -4.1513 0.2646
C -0.4700 0.3560 -0.5011
C 0.8913 0.4657 -0.2156
C 1.3517 1.1834 0.8952
N 2.7003 1.2398 1.2290
C 3.7212 0.9709 0.2297
N 3.7974 1.8534 -0.9175
C 0.4067 1.8122 1.7107
C -0.9524 1.7184 1.4438
C -1.3778 0.9877 0.3468
O -2.7167 0.8074 -0.0055
C -3.6948 1.0674 0.8776
F -3.5182 0.4512 2.0457
F -3.8204 2.3721 1.1358
F -4.8279 0.6436 0.3483
H 0.1086 -1.7394 -3.6199
H 1.0546 -1.7073 -2.1222
H 0.9628 -0.2684 -3.1828
H -1.8904 -2.7838 -2.0714
H -2.8052 -1.8696 -0.8698
H -0.3562 -1.4530 1.5883
H -1.5319 -2.5504 2.1122
H 1.5971 -0.0429 -0.8543
H 2.9237 2.0028 1.8472
H 4.6781 0.9985 0.7449
H 3.5832 -0.0467 -0.1305
H 4.0005 2.8010 -0.6292
H 2.9192 1.8750 -1.4188
H 0.7367 2.3751 2.5742
H -1.6554 2.2105 2.0967